Conformers (computed, isolated molecules, atoms numbered as in the SMILES, hydrogens last, from a machine-learned potential, ±0.4 kJ/mol)

N#Cc1ccc([C@@](N)(C#N)COC(F)(F)F)cc1:

conformer: shape | ΔE (kJ/mol)
1: C5-C6-C7-N8 33°; C6-C7-N8-H21 66°; C6-C7-C11-O12 179°; C7-C11-O12-C13 178°; C11-O12-C13-F14 60° | 0.0
2: C5-C6-C7-N8 38°; C6-C7-N8-H21 56°; C6-C7-C11-O12 -63°; C7-C11-O12-C13 176°; C11-O12-C13-F14 59° | 5.3
3: C5-C6-C7-N8 -147°; C6-C7-N8-H21 60°; C6-C7-C11-O12 59°; C7-C11-O12-C13 -178°; C11-O12-C13-F14 -180° | 9.9
4: C5-C6-C7-N8 33°; C6-C7-N8-H21 68°; C6-C7-C11-O12 166°; C7-C11-O12-C13 86°; C11-O12-C13-F14 -88° | 12.3
5: C5-C6-C7-N8 138°; C6-C7-N8-H21 175°; C6-C7-C11-O12 65°; C7-C11-O12-C13 -172°; C11-O12-C13-F14 -57° | 15.2

N#Cc1ccc(C[C@@](N)(C#N)B(O)O)cc1:

1: C5-C6-C7-C8 84°; C6-C7-C8-N9 56°; C7-C8-N9-H21 71°; C7-C8-B12-O13 -38°; C8-B12-O13-H23 -175°; hydrogen bond O14-H···N9 2.17 Å | 0.0
2: C5-C6-C7-C8 87°; C6-C7-C8-N9 177°; C7-C8-N9-H21 51°; C7-C8-B12-O13 65°; C8-B12-O13-H23 177° | 2.3
3: C5-C6-C7-C8 -91°; C6-C7-C8-N9 64°; C7-C8-N9-H21 56°; C7-C8-B12-O13 97°; C8-B12-O13-H23 -1°; hydrogen bond O13-H···N9 2.27 Å | 7.3
4: C5-C6-C7-C8 -85°; C6-C7-C8-N9 -55°; C7-C8-N9-H21 -73°; C7-C8-B12-O13 -83°; C8-B12-O13-H23 177° | 22.4